## Conformers of CN(C)[C@]1(C)C[C@H](F)CC[C@]2(C(=O)OCN)CCCS[C@@H]21, calculated (gas phase, atoms numbered as in the SMILES, hydrogens last, ±0.1 kcal/mol)

conformer: shape, ΔE (kcal/mol)
1: C1-N2-C4-C5 150°; C10-C11-C12-O13 -18°; C11-C12-O14-C15 175°; C12-O14-C15-N16 73°; O14-C15-N16-H40 60°, 0.00
2: C1-N2-C4-C5 -74°; C10-C11-C12-O13 -19°; C11-C12-O14-C15 177°; C12-O14-C15-N16 177°; O14-C15-N16-H40 -62°; C10 on C11 axial; C12 on C11 equatorial; C4 on C21 equatorial, 0.38
3: C1-N2-C4-C5 50°; C10-C11-C12-O13 -15°; C11-C12-O14-C15 176°; C12-O14-C15-N16 -71°; O14-C15-N16-H40 -59°, 0.42
4: C1-N2-C4-C5 50°; C10-C11-C12-O13 -20°; C11-C12-O14-C15 173°; C12-O14-C15-N16 -71°; O14-C15-N16-H40 96°; C10 on C11 axial; C12 on C11 equatorial; C4 on C21 equatorial, 1.00
5: C1-N2-C4-C5 -44°; C10-C11-C12-O13 -5°; C11-C12-O14-C15 172°; C12-O14-C15-N16 74°; O14-C15-N16-H40 61°; C10 on C11 axial; C12 on C11 equatorial; C4 on C21 equatorial, 2.38